**Calculated enthalpies of isomers (isolated molecules, 298.15 K)**

C7H9N3O2S (±0.02 eV):

isomer	ΔH relative to the lowest isomer listed (eV)
CSc1cc(N)nc(OC(C)=O)n1	0.000
O=C(Nc1cnoc1)[C@H]1CNCS1	2.308
CSCOc1cnnc(C(C)=O)n1	2.386
O=C[C@]1(Oc2cnn[nH]2)CCCS1	2.602

C3H5N3 (±0.007 eV):

isomer	ΔH relative to the lowest isomer listed (eV)
C/C=C\N=[N+]=[N-]	0.000
C/C=C/N=[N+]=[N-]	0.020

C9H11Br (±0.009 eV):

isomer	ΔH relative to the lowest isomer listed (eV)
C=CC[C@@H]1C=C[C@@H](Br)C=C1	0.000
C=CC[C@@H]1C=C[C@H](Br)C=C1	0.001

C6H5F3O3 (±0.02 eV):

isomer	ΔH relative to the lowest isomer listed (eV)
O=C[C@H]1C(=O)OC[C@@H]1C(F)(F)F	0.000
COC(=O)C(=C=O)CC(F)(F)F	0.390
C=CC(=O)CC(=O)OC(F)(F)F	0.455
C=CCC(=O)C(=O)OC(F)(F)F	0.804
O=C(OC(F)(F)F)C(=O)C1CC1	0.899
CC(=O)OC=C=COC(F)(F)F	1.780
C#CCOC(=O)[C@H](O)C(F)(F)F	1.893
O=C(O)C[C@H]1C=C1OC(F)(F)F	2.163

C13H23N5O (±0.013 eV):

isomer	ΔH relative to the lowest isomer listed (eV)
c1n[nH]cc1CN[C@]1(O[C@H]2CCNC2)CCCCN1	0.000
c1n[nH]cc1CN[C@]1(O[C@@H]2CCNC2)CCCCN1	0.007

C10H11NO4 (±0.03 eV):

isomer	ΔH relative to the lowest isomer listed (eV)
CC(=O)COC(=O)OCc1ccncc1	0.000
Cc1ccc([C@H](O)C(=O)C[N+](=O)[O-])cc1	2.770

C8H9N (±0.018 eV):

isomer	ΔH relative to the lowest isomer listed (eV)
C=CCC#CCCC#N	0.000
C=C(C)CC#CCC#N	0.007

C15H17N5S (±0.013 eV):

isomer	ΔH relative to the lowest isomer listed (eV)
CS[C@H]1c2cc[nH]c2C[C@H]1/C=N/[C@@H]1Cc2ncnnc2C1	0.000
CS[C@H]1c2cc[nH]c2C[C@H]1/C=N/[C@H]1Cc2ncnnc2C1	0.016
CS[C@H]1c2cc[nH]c2C[C@@H]1/C=N/[C@@H]1Cc2ncnnc2C1	0.063
CS[C@H]1c2cc[nH]c2C[C@H]1/C=N\[C@@H]1Cc2ncnnc2C1	0.246